**Electron affinities of radicals (computed, isolated molecules, 298.15 K, machine-learned potential, ±2 kJ/mol)**

| radical | anion | electron affinity (kJ/mol) |
| --- | --- | --- |
| CC[N]C(=O)NCC(F)(F)F | CC[N-]C(=O)NCC(F)(F)F | 266.4 |
| CCNC(=O)[N]CC(F)(F)F | CCNC(=O)[N-]CC(F)(F)F | 276.3 |